# Effects of one substituent, calculated (gas phase, 298.15 K, from a machine-learned potential, ±0.5 kcal/mol)

## Bond dissociation enthalpy

substituent: molecule; product; bond dissociation enthalpy (kcal/mol)
- nitro: O=[N+]([O-])c1ccnc(CO)n1; O=[N+]([O-])c1c[c]nc(CO)n1 + [H]; 108.3
- acetyl: CC(=O)c1ccnc(CO)n1; CC(=O)c1c[c]nc(CO)n1 + [H]; 107.6
- vinyl: C=Cc1ccnc(CO)n1; C=Cc1c[c]nc(CO)n1 + [H]; 107.1
- methylthio: CSc1ccnc(CO)n1; CSc1c[c]nc(CO)n1 + [H]; 108.1
- cyano: N#Cc1ccnc(CO)n1; N#Cc1c[c]nc(CO)n1 + [H]; 107.7

- methylsulfonyl: CS(=O)(=O)CC(C#N)C1CCC1; CS(=O)(=O)C[C](C#N)C1CCC1 + [H]; 88.1
- ethyl: CCCC(C#N)C1CCC1; CCC[C](C#N)C1CCC1 + [H]; 90.0
- phenyl: N#CC(Cc1ccccc1)C1CCC1; N#C[C](Cc1ccccc1)C1CCC1 + [H]; 89.7
- H: CC(C#N)C1CCC1; C[C](C#N)C1CCC1 + [H]; 89.8
- 4-pyridyl: N#CC(Cc1ccncc1)C1CCC1; N#C[C](Cc1ccncc1)C1CCC1 + [H]; 89.8

## Deprotonation enthalpy

substituent: molecule; product; deprotonation enthalpy (kcal/mol)
- methylsulfonyl: CS(=O)(=O)CC(O)CBr; CS(=O)(=O)[CH-]C(O)CBr; 355.3
- methoxycarbonyl: COC(=O)CC(O)CBr; COC(=O)[CH-]C(O)CBr; 355.5
- formyl: O=CCC(O)CBr; O=C[CH-]C(O)CBr; 347.4
- acetyl: CC(=O)CC(O)CBr; CC(=O)[CH-]C(O)CBr; 350.0
- carboxy: O=C(O)CC(O)CBr; O=C(O)[CH-]C(O)CBr; 352.1